Proton affinities of CC(=O)c1cccc(NC(=O)CC(F)(F)F)c1 (calculated, gas phase, 298.15 K, ±0.6 kcal/mol)

ion formed: atom | proton affinity (kcal/mol)
- CC(=[OH+])c1cccc(NC(=O)CC(F)(F)F)c1: O | 206.5
- CC(=O)c1cccc(NC(=[OH+])CC(F)(F)F)c1: O | 205.9